Effects of one substituent, computed (gas phase, 298.15 K, machine-learned potential, ±2 kJ/mol)

**Bond dissociation enthalpy**

substituent,molecule,product,bond dissociation enthalpy (kJ/mol)
dimethylphosphino,CP(C)C(CO)CC(F)F,CP(C)[C](CO)CC(F)F + [H],390.1
methoxy,COC(CO)CC(F)F,CO[C](CO)CC(F)F + [H],403.2
cyclopropyl,OCC(CC(F)F)C1CC1,OC[C](CC(F)F)C1CC1 + [H],402.7
hydroxy,OCC(O)CC(F)F,OC[C](O)CC(F)F + [H],394.2
H,OCCCC(F)F,OC[CH]CC(F)F + [H],418.6

substituent,molecule,product,bond dissociation enthalpy (kJ/mol)
acetamido,C#Cc1ccc(NC(C)=O)cc1,C#Cc1c[c]c(NC(C)=O)cc1 + [H],473.3
acetyl,C#Cc1ccc(C(C)=O)cc1,C#Cc1c[c]c(C(C)=O)cc1 + [H],468.8
dimethylamino,C#Cc1ccc(N(C)C)cc1,C#Cc1c[c]c(N(C)C)cc1 + [H],466.1
methyl,(4-methylphenyl)acetylene (C#Cc1ccc(C)cc1),C#Cc1c[c]c(C)cc1 + [H],471.7
methoxycarbonyl,C#Cc1ccc(C(=O)OC)cc1,C#Cc1c[c]c(C(=O)OC)cc1 + [H],476.6

**Hydrolysis of the C(=O)-N bond with O**

substituent,molecule,product,reaction enthalpy (kJ/mol)
fluoro,C=C(C)CNC(=O)C(N)F,C=C(C)CN + NC(F)C(=O)O,35.9
H,C=C(C)CNC(=O)CN,C=C(C)CN + NCC(=O)O,32.2
dimethylphosphino,C=C(C)CNC(=O)C(N)P(C)C,C=C(C)CN + CP(C)C(N)C(=O)O,34.2
tert-butyl,C=C(C)CNC(=O)C(N)C(C)(C)C,C=C(C)CN + CC(C)(C)C(N)C(=O)O,31.6
2-thienyl,C=C(C)CNC(=O)C(N)c1cccs1,C=C(C)CN + NC(C(=O)O)c1cccs1,44.6